## Enthalpies of isomers (calculated, gas phase, 298.15 K)

### C10H17NO4 (±3 kJ/mol)

isomer: relative enthalpy (kJ/mol)
COC(=O)OC[C@H]1CCCC[C@H]1C(N)=O: 0.0
COC(=O)[C@H]1C[C@@H](NC(C)=O)CC[C@H]1O: 5.3
CC(=O)CC[C@H](C)OC(=O)CNC(C)=O: 10.6
CC[C@H]1CC[C@H](C(=O)OC)C[C@@H]1[N+](=O)[O-]: 293.4
CO[C@H]1N[C@@H]2[C@H]1C[C@H](OCC=O)C[C@H]2O: 312.5

### C2H2ClF (±0.6 kJ/mol)

F/C=C\Cl: 0.0
F/C=C/Cl: 3.1